# Bonds broken and formed (computed, isolated molecules, 298.15 K, bond dissociation enthalpies in kcal/mol, ±0.5 kcal/mol)

CS(=O)(=O)COCC(=O)O + Cl → O=C(O)Cl + COCS(C)(=O)=O
Broken: C-C in CS(=O)(=O)COCC(=O)O 89.3, Cl-H in Cl 103.0
Formed: C-Cl in O=C(O)Cl 84.1, C-H in COCS(C)(=O)=O 98.1
ΔH = 192.3 - 182.2 = 10.1 kcal/mol